**Isomers (computed, isolated molecules, 298.15 K)**

**C5H12FNSi (±0.18 kcal/mol)**

| isomer | enthalpy above the lowest of these (kcal/mol) |
| --- | --- |
| C[Si](C)(C)[N@@]1C[C@@H]1F | 0.0 |
| C[Si](C)(C)[N@@]1C[C@H]1F | 0.1 |

**C5H10N2O3 (±0.5 kcal/mol)**

| isomer | enthalpy above the lowest of these (kcal/mol) |
| --- | --- |
| NC(=O)CC(O)CC(N)=O | 0.0 |
| N[C@@H]1CCC[C@@H]([N+](=O)[O-])O1 | 89.8 |

**C19H34N2O3 (±1 kcal/mol)**

| isomer | enthalpy above the lowest of these (kcal/mol) |
| --- | --- |
| CC[C@H]1CC[C@@](CCC[C@@H]2[C@@H](NC)C[C@@H]2C(N)=O)(C(=O)OC)CC1 | 0.0 |
| CC(C)[C@@H]1C[C@@H](C(=O)[C@@H](N)[C@@H]2CNCOC2)CC[C@H]2OCC[C@@H]2C1 | 26.0 |
| C=CC1(C(=O)C[C@@H]2CO[C@@H](CO)[C@@H]2N(N)C(C)(C)C)CCCCC1 | 50.4 |
| O[C@@H](C[C@@H]1CCOC[C@H]2OC[C@@H]12)[C@]12CCNCCC[C@@H]1CNCC2 | 65.8 |

**C13H11NOS (±0.3 kcal/mol)**

| isomer | enthalpy above the lowest of these (kcal/mol) |
| --- | --- |
| O=C[C@@H](/C=C/c1ccncc1)c1cccs1 | 0.0 |
| O=C[C@@H](/C=C\c1ccncc1)c1cccs1 | 1.4 |

**C4H8ClN (±0.3 kcal/mol)**

| isomer | enthalpy above the lowest of these (kcal/mol) |
| --- | --- |
| C/C(=C\Cl)CN | 0.0 |
| C=C[C@@H](Cl)CN | 1.2 |
| C=CN(C)CCl | 4.5 |

**C14H21BN4O4S (±0.3 kcal/mol)**

| isomer | enthalpy above the lowest of these (kcal/mol) |
| --- | --- |
| CC(=O)[C@@]1(CN)C[C@H](/C=N/c2ccc[nH]2)[C@@H](/C(S)=N\O)[C@@H]1B(O)O | 0.0 |
| CC(=O)[C@@]1(CN)C[C@@H](/C=N/c2ccc[nH]2)[C@H](/C(S)=N\O)[C@H]1B(O)O | 1.1 |
| CC(=O)[C@@]1(CN)C[C@@H](/C=N\c2ccc[nH]2)[C@@H](/C(S)=N\O)[C@@H]1B(O)O | 10.4 |
| CC(=O)[C@@]1(CN)C[C@@H](/C=N\c2ccc[nH]2)[C@@H](/C(S)=N\O)[C@H]1B(O)O | 11.6 |